Computed conformers (gas phase, atoms numbered as in the SMILES, hydrogens last, machine-learned potential, ±0.1 kcal/mol):

**CC(=O)NCC(=O)C(=O)CS(C)(=O)=O**

conformer	shape	ΔE (kcal/mol)
1	C1-C2-N4-C5 176°; C2-N4-C5-C6 -41°; N4-C5-C6-O7 149°; C5-C6-C8-O9 -42°; C6-C8-C10-S11 -151°	0.00
2	C1-C2-N4-C5 -178°; C2-N4-C5-C6 -180°; N4-C5-C6-O7 0°; C5-C6-C8-O9 -24°; C6-C8-C10-S11 -87°	0.83
3	C1-C2-N4-C5 -169°; C2-N4-C5-C6 74°; N4-C5-C6-O7 7°; C5-C6-C8-O9 27°; C6-C8-C10-S11 88°	0.98
4	C1-C2-N4-C5 -174°; C2-N4-C5-C6 66°; N4-C5-C6-O7 6°; C5-C6-C8-O9 -40°; C6-C8-C10-S11 -76°	1.11
5	C1-C2-N4-C5 -170°; C2-N4-C5-C6 72°; N4-C5-C6-O7 6°; C5-C6-C8-O9 22°; C6-C8-C10-S11 65°	1.59

**CC(=O)NCC(=O)C(=O)C[Si](C)(C)C**

conformer	shape	ΔE (kcal/mol)
1	C1-C2-N4-C5 -170°; C2-N4-C5-C6 64°; N4-C5-C6-O7 23°; C5-C6-C8-O9 -15°; C6-C8-C10-Si11 -82°	0.00
2	C1-C2-N4-C5 -180°; C2-N4-C5-C6 -180°; N4-C5-C6-O7 -1°; C5-C6-C8-O9 3°; C6-C8-C10-Si11 92°	0.42
3	C1-C2-N4-C5 -179°; C2-N4-C5-C6 174°; N4-C5-C6-O7 0°; C5-C6-C8-O9 -1°; C6-C8-C10-Si11 93°	0.46
4	C1-C2-N4-C5 -170°; C2-N4-C5-C6 75°; N4-C5-C6-O7 8°; C5-C6-C8-O9 -6°; C6-C8-C10-Si11 94°	1.34
5	C1-C2-N4-C5 -172°; C2-N4-C5-C6 68°; N4-C5-C6-O7 16°; C5-C6-C8-O9 -21°; C6-C8-C10-Si11 81°	1.81